Computed geometry (isolated molecules, Å, at the energy minimum)

25
C11H13Br
C 1.808 0.596 1.707
H -1.583 -2.545 2.399
H 0.576 -1.489 2.974
H -2.489 0.948 -3.171
H 0.245 -0.086 -2.201
H -3.323 0.275 -1.074
H 2.153 0.239 2.678
H -0.285 0.155 -3.886
C -0.250 0.384 0.284
H 3.056 -0.740 0.544
C 2.876 0.329 0.648
H 1.654 1.673 1.801
H 3.816 0.811 0.912
C -2.249 0.245 -1.221
C -1.208 -1.727 1.801
C 0.496 -0.064 1.374
H -2.889 -1.730 0.468
C -1.943 -1.270 0.717
H 0.103 1.237 -0.283
C 0.009 -1.132 2.123
C -1.783 0.601 -2.427
C -1.459 -0.218 -0.069
Br 0.478 2.286 -2.911
C -0.370 0.511 -2.865
H 2.562 0.713 -0.323

Structure: CCc1cccc(/C=C\CBr)c1

23
C8H10N2O3
C -0.841 -1.080 2.392
N 0.538 0.901 -3.645
C -0.479 1.461 -2.985
H 2.068 -0.521 -1.000
H 1.720 1.186 1.298
C -0.634 -0.893 0.905
H -1.179 2.026 -3.586
O -1.327 -0.197 3.087
H -0.573 -2.414 3.892
O 1.334 0.306 1.274
H -0.988 1.240 1.986
C 1.320 0.041 -1.539
H 0.019 -2.945 2.356
H -1.501 1.839 -1.128
C 0.081 0.434 0.628
C 0.254 0.629 -0.866
O -0.633 1.519 1.123
H -0.057 -1.707 0.471
C 1.415 0.207 -2.916
C -0.667 1.356 -1.611
H 2.239 -0.238 -3.460
N -0.497 -2.282 2.899
H -1.612 -0.867 0.425

Structure: NC(=O)CC(O)(O)c1ccncc1

26
C6H16N2O2
H -1.327 -1.385 1.863
O -1.460 -0.351 -1.301
C 0.649 -0.750 -0.132
H -0.642 -2.695 -1.321
H 3.072 0.386 0.176
H -2.668 -0.792 0.880
H 2.157 0.373 -2.092
H 1.153 -1.379 -0.878
N 1.020 0.656 -0.325
H -2.094 1.009 2.337
C 2.201 0.991 0.463
H 2.001 0.830 1.521
H 0.999 -1.079 0.846
C -1.602 -0.669 1.087
C -0.862 -1.037 -0.201
H 1.489 2.002 -1.857
H -0.492 1.645 0.162
C -1.338 0.742 1.601
C 1.286 0.939 -1.734
H -1.967 -2.711 -0.383
H -1.713 0.524 -0.977
N -0.986 -2.459 -0.398
O -1.377 1.724 0.576
H 2.449 2.041 0.313
H -0.368 0.777 2.105
H 0.421 0.668 -2.330

Structure: CN(C)C[C@](N)(O)CCO

35
C11H20N2O2
H -1.061 1.386 -3.019
H 0.215 2.392 -2.341
C -1.281 -0.339 -0.840
O -2.392 0.316 1.903
H 1.363 0.206 -2.812
H 1.435 -0.952 -1.491
H 0.092 -2.345 -2.743
N 1.803 -0.190 3.343
H -0.042 1.869 0.453
H 1.653 -0.652 0.589
H 0.048 -1.617 1.996
H 1.071 1.584 2.556
N -0.837 -1.310 0.168
C 0.756 -0.369 -2.111
H -1.617 -1.914 0.392
C -1.599 -1.108 -2.119
C 0.957 0.067 1.032
C 1.660 0.733 2.208
H 2.340 0.240 4.085
C -0.239 -1.311 -2.823
H 2.307 -1.022 3.061
C -0.613 1.728 -2.086
H -2.277 -0.523 -2.740
H -2.100 -2.051 -1.898
C -1.301 -0.024 2.278
H 0.020 -0.134 3.653
C -0.286 -0.766 1.395
H 2.618 1.123 1.856
O -0.908 0.178 3.542
C 0.607 1.119 -0.013
H -1.361 2.308 -1.542
H 1.517 1.643 -0.324
C -0.107 0.561 -1.241
H -0.315 -1.082 -3.885
H -2.127 0.255 -0.484

Structure: C[C@]12CCC[C@H]1N[C@H](C(=O)O)[C@H](CN)C2

35
C11H20N2O2
C -0.465 -1.139 -0.006
H 0.735 1.259 3.350
C 1.705 2.038 -1.276
H 2.649 0.268 2.379
H 1.811 2.469 3.325
H -2.259 -2.574 -1.581
H -2.108 -0.481 -2.819
O 1.101 2.450 -2.396
H -0.513 0.152 1.722
C -2.092 -0.413 -1.733
C 0.736 1.592 -0.182
H 0.081 -0.307 -1.946
N -0.560 1.271 -0.789
C 0.223 -0.440 1.168
C -2.580 -1.686 -1.036
H -0.056 -2.782 -1.375
H 0.620 -1.185 1.863
H -2.388 -0.867 0.944
H 0.461 -3.077 0.287
C -0.681 -0.135 -1.181
C 0.380 -2.316 -0.491
H -2.739 0.424 -1.458
C 2.131 1.080 1.856
H 2.052 -0.093 0.096
H 0.581 2.464 0.458
C -1.887 -1.616 0.322
H -1.896 -2.558 0.871
H -3.665 -1.728 -0.960
O 2.900 2.048 -1.142
N 1.260 1.864 2.734
H 0.152 2.274 -2.235
C 1.342 0.482 0.694
H 1.387 -1.995 -0.759
H 2.892 1.745 1.448
H -1.308 1.513 -0.152

Structure: C[C@]12CCC[C@H]1N[C@H](C(=O)O)[C@@H](CN)C2

35
C11H20N2O2
C -1.344 -0.129 1.094
H 1.953 -3.039 -1.932
H 1.805 -1.686 -3.033
H -2.399 1.911 2.795
H 0.251 1.716 -2.119
C -0.672 2.252 1.792
H -0.002 -1.807 1.732
C -0.022 -2.074 -1.919
H 2.959 -0.658 -1.144
C 1.514 -2.051 -2.049
H -1.655 -1.893 0.101
H -1.100 1.570 -0.158
C -1.061 -0.548 2.541
H 0.922 0.410 -3.090
H -2.417 0.061 1.031
H 1.304 0.259 1.173
N -2.058 2.580 2.114
C -0.594 1.169 0.725
H 1.994 1.430 -2.128
H 1.428 1.734 0.235
C 1.967 -1.074 -0.966
H -0.349 -2.964 -1.380
H -2.104 3.490 2.552
C 0.877 0.004 -0.946
C 1.020 0.941 -2.143
C 0.843 0.819 0.355
O -0.178 -1.539 2.661
H -0.511 -2.092 -2.892
H -1.177 -0.236 -1.644
N -0.904 -1.224 0.212
H 1.987 -1.578 0.003
C -0.418 -0.821 -1.112
H -0.085 1.949 2.667
O -1.579 -0.024 3.494
H -0.194 3.141 1.378

Structure: C[C@]12CCC[C@H]1N[C@@H](C(=O)O)[C@@H](CN)C2